## Electron affinities of radicals (calculated, isolated molecules, 298.15 K, from a machine-learned potential, ±1.9 kJ/mol)

radical: anion; electron affinity (kJ/mol)
CC(CC[S])N(C)C: CC(CC[S-])N(C)C; 183.2
COC(=O)[CH]NCSC: COC(=O)[CH-]NCSC; 119.7
O=C[CH]OC(=O)O: O=C[CH-]OC(=O)O; 205.1
[O]C(=O)OCC=O: O=CCOC(=O)[O-]; 402.6
[CH2]S(=O)(=O)CSCC=O: [CH2-]S(=O)(=O)CSCC=O; 247.1
CS(=O)(=O)[CH]SCC=O: CS(=O)(=O)[CH-]SCC=O; 253.4
CS(=O)(=O)CS[CH]C=O: CS(=O)(=O)CS[CH-]C=O; 248.6
C=CC(C)C[NH]: C=CC(C)C[NH-]; 83.8
N=CC[CH]C(=O)O: N=CC[CH-]C(=O)O; 194.8
N=CCCC([O])=O: N=CCCC(=O)[O-]; 343.9